Tautomers (computed, gas phase, 298.15 K, machine-learned potential, ±0.5 kcal/mol)

| tautomer A | tautomer B | ΔH (A to B) (kcal/mol) | ΔG (A to B) (kcal/mol) |
| --- | --- | --- | --- |
| C=C(O)C1CN(C(=O)O)CCO1 | CC(=O)C1CN(C(=O)O)CCO1 | -10.8 | -11.3 |
| CC(O)=C1CN(C(=O)O)CCO1 | CC(=O)C1CN(C(=O)O)CCO1 | -8.5 | -8.7 |
| C=C(O)NC1=C(O)OCC1 | CC(=O)NC1CCOC1=O | -48.2 | -49.3 |
| CC(O)=NC1=C(O)OCC1 | CC(=O)NC1CCOC1=O | -36.6 | -36.9 |
| CC(=O)NC1=C(O)OCC1 | CC(=O)NC1CCOC1=O | -20.9 | -21.5 |
| C=C(O)NC1CCOC1=O | CC(=O)NC1CCOC1=O | -25.0 | -25.9 |